**Electron affinities of radicals (calculated, isolated molecules, 298.15 K, ±0.4 kcal/mol)**

radical	anion	electron affinity (kcal/mol)
[NH]Nc1ncns1	[NH-]Nc1ncns1	32.4
N[N]c1ncns1	N[N-]c1ncns1	46.3
CP([O])(=O)O	CP(=O)([O-])O	94.8